**Calculated bond dissociation enthalpies (gas phase, 298.15 K, from a machine-learned potential, ±1.9 kJ/mol)**

NNc1[nH]cnc1O:

{"bond": "C-O", "radicals_formed": "NNc1[c]nc[nH]1 + [OH]", "bond_dissociation_enthalpy_kj_per_mol": 490.7}
{"bond": "C-H", "radicals_formed": "NNc1[nH][c]nc1O + [H]", "bond_dissociation_enthalpy_kj_per_mol": 488.1}
{"bond": "C-N", "radicals_formed": "[NH]N + Oc1[c][nH]cn1", "bond_dissociation_enthalpy_kj_per_mol": 367.0}
{"bond": "N-H", "radicals_formed": "[NH]Nc1[nH]cnc1O + [H]", "bond_dissociation_enthalpy_kj_per_mol": 331.9}
{"bond": "O-H", "radicals_formed": "NNc1[nH]cnc1[O] + [H]", "bond_dissociation_enthalpy_kj_per_mol": 307.3}
{"bond": "N-H", "radicals_formed": "NNC1=C(O)N=C[N]1 + [H]", "bond_dissociation_enthalpy_kj_per_mol": 302.6}
{"bond": "N-H", "radicals_formed": "N[N]c1[nH]cnc1O + [H]", "bond_dissociation_enthalpy_kj_per_mol": 289.7}
{"bond": "N-N", "radicals_formed": "[NH2] + [NH]c1[nH]cnc1O", "bond_dissociation_enthalpy_kj_per_mol": 165.9}

O=S(=O)(O)OC[SiH3]:

{"bond": "O-H", "radicals_formed": "[O]S(=O)(=O)OC[SiH3] + [H]", "bond_dissociation_enthalpy_kj_per_mol": 455.6}
{"bond": "C-H", "radicals_formed": "O=S(=O)(O)O[CH][SiH3] + [H]", "bond_dissociation_enthalpy_kj_per_mol": 400.9}
{"bond": "O-S", "radicals_formed": "O=[S](=O)OC[SiH3] + [OH]", "bond_dissociation_enthalpy_kj_per_mol": 389.4}
{"bond": "Si-H", "radicals_formed": "O=S(=O)(O)OC[SiH2] + [H]", "bond_dissociation_enthalpy_kj_per_mol": 388.4}
{"bond": "C-Si", "radicals_formed": "[CH2]OS(=O)(=O)O + [SiH3]", "bond_dissociation_enthalpy_kj_per_mol": 351.2}
{"bond": "C-O", "radicals_formed": "[O]S(=O)(=O)O + [CH2][SiH3]", "bond_dissociation_enthalpy_kj_per_mol": 349.2}
{"bond": "O-S", "radicals_formed": "O=[S](=O)O + [O]C[SiH3]", "bond_dissociation_enthalpy_kj_per_mol": 323.7}

N#CC(F)Cc1ccco1:

{"bond": "C-H", "radicals_formed": "N#CC(F)Cc1[c]cco1 + [H]", "bond_dissociation_enthalpy_kj_per_mol": 504.1}
{"bond": "C-H", "radicals_formed": "N#CC(F)Cc1c[c]co1 + [H]", "bond_dissociation_enthalpy_kj_per_mol": 503.4}
{"bond": "C-H", "radicals_formed": "N#CC(F)Cc1cc[c]o1 + [H]", "bond_dissociation_enthalpy_kj_per_mol": 502.9}
{"bond": "C-C", "radicals_formed": "[C]#N + F[CH]Cc1ccco1", "bond_dissociation_enthalpy_kj_per_mol": 485.2}
{"bond": "C-C", "radicals_formed": "[CH2]C(F)C#N + [c]1ccco1", "bond_dissociation_enthalpy_kj_per_mol": 476.6}
{"bond": "C-F", "radicals_formed": "N#C[CH]Cc1ccco1 + [F]", "bond_dissociation_enthalpy_kj_per_mol": 424.7}
{"bond": "C-H", "radicals_formed": "N#C[C](F)Cc1ccco1 + [H]", "bond_dissociation_enthalpy_kj_per_mol": 386.5}
{"bond": "C-H", "radicals_formed": "N#CC(F)[CH]c1ccco1 + [H]", "bond_dissociation_enthalpy_kj_per_mol": 359.8}
{"bond": "C-C", "radicals_formed": "N#C[CH]F + [CH2]c1ccco1", "bond_dissociation_enthalpy_kj_per_mol": 291.0}